# Calculated geometry (isolated molecules, Å, at the energy minimum)

47
C14H26BrN3O2S
H 0.232 2.228 -1.663
H 3.953 -0.863 1.786
H -1.367 -0.614 1.748
H 4.356 -1.618 0.236
O 0.607 1.409 3.259
N 2.904 -0.132 0.081
H -2.221 2.369 -1.430
Br 0.171 -3.327 1.836
N -0.573 0.737 2.909
C 1.414 -1.795 1.804
H 2.359 -0.594 3.317
C 3.543 -1.202 0.826
H -4.664 0.504 -1.491
C 0.139 -0.936 -0.258
C 1.305 1.716 0.141
H 2.243 0.835 1.843
C 0.662 1.345 -1.191
H 2.325 -2.723 0.242
C -3.383 0.268 -3.920
H 3.588 0.567 -0.183
C -2.647 2.102 -2.397
H -2.765 0.679 -4.719
S -1.156 -0.237 -2.558
H -1.224 0.717 -0.381
N 2.597 -2.274 1.107
C 1.797 -1.530 3.266
H 0.307 1.973 3.975
C 0.742 -0.564 1.115
H 2.122 2.424 -0.018
C -0.432 -0.106 1.961
C -2.792 0.593 -2.552
C 1.853 0.503 0.880
H 0.580 2.214 0.787
H -0.659 -1.662 -0.122
C -0.416 0.291 -0.983
H -3.631 2.572 -2.464
H 0.895 -1.405 3.861
H -4.381 0.702 -3.996
H 3.001 -2.996 3.055
H -2.011 2.511 -3.180
C -3.685 0.022 -1.456
H -3.268 0.195 -0.464
H 0.904 -1.396 -0.884
H -3.465 -0.809 -4.064
O 2.547 -2.588 3.804
H 1.413 0.945 -1.874
H -3.818 -1.050 -1.590
SMILES: CC(C)(C)S[C@@H]1CC[C@@H]2NCN[C@@](Br)(CO)[C@]2(/C=N\O)C1

44
C15H23N3O2S
N 2.815 0.584 -0.570
H 4.424 -0.048 -2.583
H -0.885 0.216 4.610
H 1.429 -0.558 1.775
N -0.369 -0.035 -1.058
C 0.682 -0.060 2.391
C -3.415 -1.205 0.531
H -3.773 0.623 -0.575
C 2.210 1.528 -4.615
C -1.918 -0.955 0.675
N 0.572 2.072 -1.315
H 0.320 3.047 -1.337
C 1.495 1.631 -2.307
C 2.637 0.922 -1.904
H 0.968 -1.512 4.698
C -0.277 -1.077 3.001
C 3.547 0.510 -2.883
S -1.030 -2.138 1.709
H 0.376 -0.349 -1.654
H 3.773 0.465 -0.289
O -2.576 -0.725 -1.593
H -1.948 0.299 3.208
C -1.353 -0.378 3.821
O -1.430 1.828 -0.273
H -2.021 -1.106 4.280
H -4.591 -0.797 -1.280
H 0.154 0.669 1.776
H 1.186 0.485 3.193
H 0.400 2.470 -3.933
H 1.273 -2.563 3.308
H -3.978 -0.840 1.387
C -3.704 -0.451 -0.755
H 4.059 0.489 -4.956
C 3.338 0.813 -4.219
C -0.495 1.305 -0.858
H -1.761 0.041 1.077
H -1.034 -1.945 -1.047
C 1.292 1.925 -3.653
H -0.169 -2.808 4.304
H -3.614 -2.270 0.405
C 0.496 -2.056 3.879
H 2.043 1.761 -5.656
C -1.435 -0.965 -0.787
H 2.286 1.159 0.068
SMILES: CC(C)(C)S[C@@H]1CCO[C@H]1NC(=O)Nc1ccccc1N